# Conformers of NC/C=N/OC(=O)CC(N)=O (computed, gas phase, atoms numbered as in the SMILES, hydrogens last, ±0.4 kJ/mol)

{"conformer": "1", "shape": "H12-N1-C2-C3 57°; N1-C2-C3-N4 -1°; C3-N4-O5-C6 -178°; N4-O5-C6-O7 2°; O5-C6-C8-C9 -140°; hydrogen bond N10-H···O7 2.02 Å", "energy_above_the_lowest_kj_per_mol": 0.00}
{"conformer": "2", "shape": "H12-N1-C2-C3 58°; N1-C2-C3-N4 1°; C3-N4-O5-C6 -171°; N4-O5-C6-O7 4°; O5-C6-C8-C9 -140°; hydrogen bond N10-H···O7 2.02 Å", "energy_above_the_lowest_kj_per_mol": 0.06}
{"conformer": "3", "shape": "H12-N1-C2-C3 -168°; N1-C2-C3-N4 -123°; C3-N4-O5-C6 -172°; N4-O5-C6-O7 4°; O5-C6-C8-C9 -143°; hydrogen bond N10-H···O7 2.01 Å", "energy_above_the_lowest_kj_per_mol": 1.26}
{"conformer": "4", "shape": "H12-N1-C2-C3 168°; N1-C2-C3-N4 121°; C3-N4-O5-C6 177°; N4-O5-C6-O7 1°; O5-C6-C8-C9 -149°; hydrogen bond N10-H···O7 2.00 Å", "energy_above_the_lowest_kj_per_mol": 1.41}
{"conformer": "5", "shape": "H12-N1-C2-C3 57°; N1-C2-C3-N4 0°; C3-N4-O5-C6 -177°; N4-O5-C6-O7 -178°; O5-C6-C8-C9 176°; hydrogen bond N10-H···O7 1.95 Å", "energy_above_the_lowest_kj_per_mol": 4.05}